**Bonds broken and formed, calculated (isolated molecules, 298.15 K, bond dissociation enthalpies in kcal/mol, from a machine-learned potential, ±0.5 kcal/mol)**

NC=CC(=O)CCF + O → OCF + CC(=O)C=CN; broken C-C in NC=CC(=O)CCF 85.9, O-H in O 118.6; formed C-O in OCF 103.1, C-H in CC(=O)C=CN 95.9; ΔH 204.5 - 199.0 = 5.5 kcal/mol

CCc1coc(NC(C)=O)n1 + ClCl → CC(=O)Nc1nc(C(C)Cl)co1 + Cl; broken C-H in CCc1coc(NC(C)=O)n1 87.7, Cl-Cl in ClCl 57.8; formed C-Cl in CC(=O)Nc1nc(C(C)Cl)co1 71.9, H-Cl in Cl 103.0; ΔH 145.5 - 174.9 = -29.4 kcal/mol